## Conformers (calculated, gas phase, atoms numbered as in the SMILES, hydrogens last, machine-learned potential, ±0.1 kcal/mol)

### FC(F)(F)c1ccc([C@H]2CC[C@H]([C@@H]3CO3)C2)cc1

conformer	shape	relative energy (kcal/mol)
1	F1-C2-C5-C6 149°; C7-C8-C9-C10 -63°; C11-C12-C13-C14 147°	0.00
2	F1-C2-C5-C6 30°; C7-C8-C9-C10 114°; C11-C12-C13-C14 146°	0.04
3	F1-C2-C5-C6 -159°; C7-C8-C9-C10 -64°; C11-C12-C13-C14 21°	0.15
4	F1-C2-C5-C6 87°; C7-C8-C9-C10 -57°; C11-C12-C13-C14 44°	0.18
5	F1-C2-C5-C6 -76°; C7-C8-C9-C10 176°; C11-C12-C13-C14 26°	0.22

### FC(F)(F)c1ccc([C@H]2CC[C@@H]([C@H]3CO3)C2)cc1

conformer	shape	relative energy (kcal/mol)
1	F1-C2-C5-C6 -94°; C7-C8-C9-C10 120°; C11-C12-C13-C14 -24°	0.00
2	F1-C2-C5-C6 -143°; C7-C8-C9-C10 119°; C11-C12-C13-C14 -146°	0.26
3	F1-C2-C5-C6 28°; C7-C8-C9-C10 -61°; C11-C12-C13-C14 -147°	0.32
4	F1-C2-C5-C6 -152°; C7-C8-C9-C10 -55°; C11-C12-C13-C14 -21°	0.37
5	F1-C2-C5-C6 30°; C7-C8-C9-C10 130°; C11-C12-C13-C14 -146°	0.38

### FC(F)(F)c1ccc([C@H]2CC[C@@H]([C@@H]3CO3)C2)cc1

conformer	shape	relative energy (kcal/mol)
1	F1-C2-C5-C6 153°; C7-C8-C9-C10 -61°; C11-C12-C13-C14 154°	0.00
2	F1-C2-C5-C6 -61°; C7-C8-C9-C10 121°; C11-C12-C13-C14 144°	0.54
3	F1-C2-C5-C6 -28°; C7-C8-C9-C10 -59°; C11-C12-C13-C14 -99°	1.14
4	F1-C2-C5-C6 32°; C7-C8-C9-C10 -60°; C11-C12-C13-C14 25°	1.18
5	F1-C2-C5-C6 -40°; C7-C8-C9-C10 -52°; C11-C12-C13-C14 -96°	1.22

### CO[C@H](O)Cc1ccc(N)cc1

conformer	shape	relative energy (kcal/mol)
1	C1-O2-C3-O4 -62°; O2-C3-O4-H17 -72°; O2-C3-C5-C6 70°; C3-C5-C6-C7 98°; C8-C9-N10-H22 156°	0.00
2	C1-O2-C3-O4 -69°; O2-C3-O4-H17 -63°; O2-C3-C5-C6 -68°; C3-C5-C6-C7 83°; C8-C9-N10-H22 156°	1.28
3	C1-O2-C3-O4 -66°; O2-C3-O4-H17 -64°; O2-C3-C5-C6 -173°; C3-C5-C6-C7 -93°; C8-C9-N10-H22 156°	2.01
4	C1-O2-C3-O4 -64°; O2-C3-O4-H17 93°; O2-C3-C5-C6 -168°; C3-C5-C6-C7 -83°; C8-C9-N10-H22 -27°	2.99